Isomers of C9H9NO (computed, isolated molecules, 298.15 K, from a machine-learned potential, ±0.9 kJ/mol)

isomer: enthalpy above the lowest of these (kJ/mol)
- N=C/C=C\Oc1ccccc1: 1.3
- N=C/C=C/Oc1ccccc1: 0.0